# Heats of reaction, calculated (gas phase, 298.15 K, ±0.8 kcal/mol)

reaction                                                                                      type                                           reaction enthalpy (kcal/mol)  ΔG (kcal/mol)
O=C(O)CCC(O)=Cc1ccccc1 + Br (hydrogen bromide) → O=C(O)CCC(O)C(Br)c1ccccc1                    addition of hydrogen bromide to the C=C bond   -10.2                         0.4
O=C(O)CCC(O)=Cc1ccccc1 + Cl (hydrogen chloride) → O=C(O)CCC(O)(Cl)Cc1ccccc1                   addition of hydrogen chloride to the C=C bond  -11.3                         -0.5
O=C(O)CCC(O)=Cc1ccccc1 + CN (methylamine) → CNC(=O)CCC(O)=Cc1ccccc1 + O (water)               condensation of the acid with methylamine      -8.5                          -7.8
O=C(O)CCC(O)=Cc1ccccc1 + ClCl (chlorine) → O=C(O)CCC(O)=Cc1ccccc1Cl + Cl (hydrogen chloride)  chlorination of the aromatic ring              -29.6                         -28.8